## Computed heats of reaction (gas phase, 298.15 K, ±0.03 eV)

| reaction | type | ΔH (eV) | ΔG (eV) |
| --- | --- | --- | --- |
| CN(Cc1ccccc1)N=O + O[N+](=O)[O-] ⇌ CN(Cc1cccc([N+](=O)[O-])c1)N=O + O | nitration of the aromatic ring with nitric acid | -1.290 | -1.207 |
| CN(Cc1ccccc1)N=O + C ⇌ CN(C)N=O + Cc1ccccc1 | exchange of groups with methane | 0.186 | 0.050 |
| CN(Cc1ccccc1)N=O + ClCl ⇌ CN(Cc1ccccc1Cl)N=O + Cl | chlorination of the aromatic ring | -1.256 | -1.207 |
| CN(Cc1ccccc1)N=O + ClCl ⇌ CN(N=O)C(Cl)c1ccccc1 + Cl | chlorination of a saturated carbon | -1.244 | -1.204 |
| CN(Cc1ccccc1)N=O + O[N+](=O)[O-] ⇌ CN(Cc1ccccc1[N+](=O)[O-])N=O + O | nitration of the aromatic ring with nitric acid | -1.162 | -1.066 |
| CN(Cc1ccccc1)N=O + ClCl ⇌ O=NN(CCl)Cc1ccccc1 + Cl | chlorination of a saturated carbon | -1.233 | -1.186 |
| CN(Cc1ccccc1)N=O + ClCl ⇌ CN(Cc1ccc(Cl)cc1)N=O + Cl | chlorination of the aromatic ring | -1.260 | -1.238 |